**Reaction enthalpies from bond strengths (calculated, gas phase, 298.15 K, bond dissociation enthalpies in kJ/mol, machine-learned potential, ±2 kJ/mol)**

C=C(C)C(=O)C1CO1 + chloromethane (CCl) → isobutene (C=C(C)C) + O=C(Cl)C1CO1
Broken: C-C in C=C(C)C(=O)C1CO1 390.2, C-Cl in chloromethane (CCl) 349.7
Formed: C-C in isobutene (C=C(C)C) 415.3, C-Cl in O=C(Cl)C1CO1 349.2
ΔH = 739.9 - 764.5 = -24.6 kJ/mol